**Bonds broken and formed (computed, isolated molecules, 298.15 K, bond dissociation enthalpies in kJ/mol, from a machine-learned potential, ±2 kJ/mol)**

NC(O)C(O)COC(F)(F)F + C (methane) → CC(O)C(N)O + COC(F)(F)F: ΔH 19.5 kJ/mol
  broken: C-C in NC(O)C(O)COC(F)(F)F 364.5, C-H in C (methane) 438.0
  formed: C-C in CC(O)C(N)O 361.3, C-H in COC(F)(F)F 421.7